Geometry of COCC[C@@H](N)c1ccc(Cl)cc1, C10H14ClNO, calculated (gas phase, Å, at the energy minimum)

Rotational constants (GHz): 1.082, 0.378, 0.307

27
C10H14ClNO
H 0.2799 -1.3151 -1.4228
N -0.5897 -2.7957 -0.1422
C -2.7711 1.6312 0.6988
H -1.7202 -1.4106 1.7298
H 0.9802 -1.5304 1.5197
C 1.2516 -1.3528 0.4769
C 1.9343 -0.0094 0.3674
H 1.2734 0.7873 0.7302
H -0.5220 0.8425 -1.6918
Cl -3.8657 2.8973 1.1500
C -1.7975 -0.5160 1.1280
H 1.9530 -2.1361 0.1788
H -3.2852 0.4099 2.3814
H -1.3858 -2.9394 -0.7504
H 3.1253 1.5938 -2.2024
C 2.8789 1.4839 -1.1503
C -0.0104 -1.4710 -0.3797
H 3.7954 1.5568 -0.5565
H 2.2043 2.2920 -0.8500
C -2.6769 0.4957 1.4931
C -2.0065 1.7669 -0.4508
C -1.1307 0.7448 -0.8020
C -1.0131 -0.4019 -0.0198
H 2.8426 0.0054 0.9814
O 2.2667 0.2264 -0.9860
H -2.0991 2.6553 -1.0578
H 0.0885 -3.5108 -0.3731